Computed enthalpies of isomers (gas phase, 298.15 K, ±1.3 kJ/mol)

C15H25N5O2SSi:

isomer,enthalpy above the lowest of these (kJ/mol)
C[Si](C)(C)c1cc(NC(=O)N[C@H]2SCCC[C@@H]2NN)cnc1C=O,9
C[Si](C)(C)c1cc(NC(=O)N[C@H]2SCCC[C@H]2NN)cnc1C=O,0

C15H14O:

isomer,enthalpy above the lowest of these (kJ/mol)
COc1ccc(/C=C/c2ccccc2)cc1,0
COc1ccc(/C=C\c2ccccc2)cc1,13